Proton affinities (computed, gas phase, 298.15 K, ±0.5 kcal/mol)

O=C(O)c1ncon1

ion formed: atom; proton affinity (kcal/mol)
- O=C(O)c1noc[nH+]1: N; 194.7
- O=C(O)c1nco[nH+]1: N; 187.7
- OC(=[OH+])c1ncon1: O; 186.2
- O=C([OH2+])c1ncon1: O; 165.9

O=C(O)c1ncsn1

- O=C(O)c1nsc[nH+]1: N; 205.0
- O=C(O)c1ncs[nH+]1: N; 198.3
- OC(=[OH+])c1ncsn1: O; 196.1
- O=C([OH2+])c1ncsn1: O; 174.8

O=C(O)c1nn[nH]n1

- O=C(O)c1n[nH]n[nH+]1: N; 198.1
- OC(=[OH+])c1nn[nH]n1: O; 188.6
- O=C(O)c1nn[nH][nH+]1: N; 182.5
- O=C(O)c1n[nH][nH+]n1: N; 179.8
- O=C([OH2+])c1nn[nH]n1: O; 168.7